**Reaction energies (calculated, isolated molecules, 298.15 K, from a machine-learned potential, ±3 kJ/mol)**

reaction: type | ΔH (kJ/mol) | Gibbs energy of reaction (kJ/mol)
- CC(C)(C)C1CCCCN1 + ClCl (chlorine) -> CC(C)(C)C1NCCCC1Cl + Cl (hydrogen chloride): chlorination of a saturated carbon | -127.0 | -122.4
- CC(C)(C)C1CCCCN1 + ClCl (chlorine) -> CC(C)(C)C1CC(Cl)CCN1 + Cl (hydrogen chloride): chlorination of a saturated carbon | -135.7 | -133.4
- CC(C)(C)C1CCCCN1 + C (methane) -> CC (ethane) + CC(C)C1CCCCN1: exchange of groups with methane | 17.8 | 11.5
- CC(C)(C)C1CCCCN1 + C (methane) -> CC(C)C (isobutane) + CC1CCCCN1: exchange of groups with methane | 10.3 | 2.0